# Conformers, computed (gas phase, atoms numbered as in the SMILES, hydrogens last, ±0.4 kJ/mol)

## CS(=O)(=O)[C@@H]1CC[C@@H]2C[C@@H]([N+](=O)[O-])C[C@@H]2C1

{"conformer": "1", "shape": "C1-S2-C5-C6 -63°; C9-C10-N11-O12 -129°; S2 on C5 equatorial; C9 on C8 axial; C14 on C15 equatorial", "delta_e_kj_per_mol": 0.0}
{"conformer": "2", "shape": "C1-S2-C5-C6 -172°; C9-C10-N11-O12 -130°; S2 on C5 equatorial; C9 on C8 axial; C14 on C15 equatorial", "delta_e_kj_per_mol": 0.8}
{"conformer": "3", "shape": "C1-S2-C5-C6 62°; C9-C10-N11-O12 52°; S2 on C5 equatorial; C9 on C8 axial; C14 on C15 equatorial", "delta_e_kj_per_mol": 2.9}
{"conformer": "4", "shape": "C1-S2-C5-C6 -69°; C9-C10-N11-O12 97°", "delta_e_kj_per_mol": 8.1}
{"conformer": "5", "shape": "C1-S2-C5-C6 -178°; C9-C10-N11-O12 97°", "delta_e_kj_per_mol": 8.4}

## CS(=O)(=O)[C@@H]1CC[C@@H]2C[C@@H]([N+](=O)[O-])C[C@H]2C1

{"conformer": "1", "shape": "C1-S2-C5-C6 -67°; C9-C10-N11-O12 52°; S2 on C5 axial; C9 on C8 equatorial; C14 on C15 equatorial", "delta_e_kj_per_mol": 0.0}
{"conformer": "2", "shape": "C1-S2-C5-C6 -168°; C9-C10-N11-O12 52°; S2 on C5 axial; C9 on C8 equatorial; C14 on C15 equatorial", "delta_e_kj_per_mol": 1.2}
{"conformer": "3", "shape": "C1-S2-C5-C6 52°; C9-C10-N11-O12 50°; S2 on C5 axial; C9 on C8 equatorial; C14 on C15 equatorial", "delta_e_kj_per_mol": 13.0}
{"conformer": "4", "shape": "C1-S2-C5-C6 -178°; C9-C10-N11-O12 53°", "delta_e_kj_per_mol": 18.7}
{"conformer": "5", "shape": "C1-S2-C5-C6 -178°; C9-C10-N11-O12 47°", "delta_e_kj_per_mol": 18.7}

## CS(=O)(=O)[C@@H]1CC[C@@H]2C[C@H]([N+](=O)[O-])C[C@H]2C1

{"conformer": "1", "shape": "C1-S2-C5-C6 -71°; C9-C10-N11-O12 111°; S2 on C5 axial; C9 on C8 equatorial; C14 on C15 equatorial", "delta_e_kj_per_mol": 0.0}
{"conformer": "2", "shape": "C1-S2-C5-C6 -170°; C9-C10-N11-O12 104°; S2 on C5 axial; C9 on C8 equatorial; C14 on C15 equatorial", "delta_e_kj_per_mol": 0.2}
{"conformer": "3", "shape": "C1-S2-C5-C6 72°; C9-C10-N11-O12 116°; S2 on C5 axial; C9 on C8 equatorial; C14 on C15 equatorial", "delta_e_kj_per_mol": 6.7}

## CS(=O)(=O)[C@@H]1CC[C@H]2C[C@@H]([N+](=O)[O-])C[C@@H]2C1

{"conformer": "1", "shape": "C1-S2-C5-C6 -174°; C9-C10-N11-O12 66°; S2 on C5 equatorial; C9 on C8 equatorial; C14 on C15 equatorial", "delta_e_kj_per_mol": 0.0}
{"conformer": "2", "shape": "C1-S2-C5-C6 -63°; C9-C10-N11-O12 65°; S2 on C5 equatorial; C9 on C8 equatorial; C14 on C15 equatorial", "delta_e_kj_per_mol": 0.1}
{"conformer": "3", "shape": "C1-S2-C5-C6 62°; C9-C10-N11-O12 -121°; S2 on C5 equatorial; C9 on C8 equatorial; C14 on C15 equatorial", "delta_e_kj_per_mol": 2.8}
{"conformer": "4", "shape": "C1-S2-C5-C6 -166°; C9-C10-N11-O12 67°", "delta_e_kj_per_mol": 23.1}
{"conformer": "5", "shape": "C1-S2-C5-C6 -60°; C9-C10-N11-O12 66°", "delta_e_kj_per_mol": 24.9}

## C=CC(=O)CC

{"conformer": "1", "shape": "C1-C2-C3-O4 -179°; C2-C3-C5-C6 179°", "delta_e_kj_per_mol": 0.0}
{"conformer": "2", "shape": "C1-C2-C3-O4 1°; C2-C3-C5-C6 180°", "delta_e_kj_per_mol": 0.9}
{"conformer": "3", "shape": "C1-C2-C3-O4 -179°; C2-C3-C5-C6 84°", "delta_e_kj_per_mol": 4.5}

14
C=CC(=O)CC conformer 1, 0.0 kJ/mol
C 1.448 0.006 1.866
C 1.706 0.091 0.559
C 0.673 0.066 -0.506
O 1.015 0.140 -1.670
C -0.785 -0.051 -0.116
C -1.711 -0.046 -1.318
H 2.246 0.029 2.593
H 0.440 -0.089 2.243
H 2.720 0.185 0.192
H -1.020 0.770 0.565
H -0.905 -0.967 0.468
H -2.749 -0.123 -0.999
H -1.487 -0.879 -1.981
H -1.590 0.868 -1.894

14
C=CC(=O)CC conformer 2, 0.9 kJ/mol
C 2.724 -0.140 -0.307
C 1.587 0.127 0.335
C 0.263 -0.138 -0.299
O 0.171 -0.618 -1.410
C -0.950 0.229 0.522
C -2.261 -0.063 -0.180
H 2.692 -0.557 -1.304
H 3.687 0.052 0.143
H 1.591 0.546 1.333
H -0.874 -0.308 1.473
H -0.859 1.288 0.781
H -2.339 -1.120 -0.422
H -3.104 0.213 0.450
H -2.328 0.489 -1.114

14
C=CC(=O)CC conformer 3, 4.5 kJ/mol
C -0.897 0.597 -1.723
C -1.303 0.873 -0.481
C -0.846 0.164 0.739
O -1.297 0.493 1.821
C 0.204 -0.918 0.636
C 1.605 -0.306 0.635
H -1.270 1.157 -2.567
H -0.186 -0.190 -1.931
H -2.015 1.666 -0.290
H 0.077 -1.562 1.504
H 0.053 -1.519 -0.260
H 1.747 0.359 -0.216
H 2.363 -1.085 0.588
H 1.764 0.270 1.545

## C/C(C#N)=C\S(C)(=O)=O

{"conformer": "1", "shape": "C2-C5-S6-C7 98°", "delta_e_kj_per_mol": 0.0}
{"conformer": "2", "shape": "C2-C5-S6-C7 179°", "delta_e_kj_per_mol": 2.0}

16
C/C(C#N)=C\S(C)(=O)=O conformer 1, 0.0 kJ/mol
C 1.754 -0.838 -0.592
C 0.484 -1.242 0.095
C 0.238 -2.663 0.121
N 0.068 -3.808 0.115
C -0.449 -0.473 0.676
S -0.425 1.285 0.835
C -1.446 1.807 -0.505
O 0.896 1.787 0.607
O -1.109 1.572 2.057
H 1.758 -1.251 -1.600
H 2.600 -1.273 -0.061
H 1.869 0.238 -0.623
H -1.322 -0.916 1.137
H -2.429 1.358 -0.401
H -1.513 2.890 -0.419
H -0.975 1.527 -1.443

16
C/C(C#N)=C\S(C)(=O)=O conformer 2, 2.0 kJ/mol
C -1.984 0.414 -0.918
C -0.598 0.977 -0.830
C -0.362 2.198 -1.553
N -0.199 3.179 -2.147
C 0.432 0.458 -0.150
S 0.290 -1.039 0.777
C 1.921 -1.223 1.419
O 0.037 -2.114 -0.134
O -0.606 -0.812 1.872
H -2.697 1.149 -0.547
H -2.084 -0.501 -0.345
H -2.228 0.212 -1.960
H 1.403 0.935 -0.140
H 2.622 -1.319 0.596
H 1.897 -2.139 2.005
H 2.156 -0.374 2.056